**Enthalpies of homolysis of OCC(Cc1ccccc1)Cc1ccc(F)cc1, computed (gas phase, 298.15 K, from a machine-learned potential, ±0.7 kcal/mol)**

bond  radicals formed                                         enthalpy of homolysis (kcal/mol)
C-O   hydroxyl radical, [OH] + [CH2]C(Cc1ccccc1)Cc1ccc(F)cc1  94.9
C-C   [CH2]O + Fc1ccc(C[CH]Cc2ccccc2)cc1                      86.3
C-C   OC[CH]Cc1ccc(F)cc1 + benzyl radical, [CH2]c1ccccc1      77.7
C-C   [CH2]C(CO)Cc1ccc(F)cc1 + phenyl radical, [c]1ccccc1     103.8
C-C   OC[CH]Cc1ccccc1 + [CH2]c1ccc(F)cc1                      77.8
C-C   [CH2]C(CO)Cc1ccccc1 + Fc1cc[c]cc1                       103.9
C-F   OCC(Cc1cc[c]cc1)Cc1ccccc1 + fluorine atom, [F]          126.6
O-H   [O]CC(Cc1ccccc1)Cc1ccc(F)cc1 + hydrogen atom, [H]       104.3
C-H   O[CH]C(Cc1ccccc1)Cc1ccc(F)cc1 + hydrogen atom, [H]      95.6
C-H   OC[C](Cc1ccccc1)Cc1ccc(F)cc1 + hydrogen atom, [H]       97.2
C-H   OCC([CH]c1ccccc1)Cc1ccc(F)cc1 + hydrogen atom, [H]      89.1
C-H   OCC(Cc1[c]cccc1)Cc1ccc(F)cc1 + hydrogen atom, [H]       112.1
C-H   OCC(Cc1c[c]ccc1)Cc1ccc(F)cc1 + hydrogen atom, [H]       112.0
C-H   OCC(Cc1cc[c]cc1)Cc1ccc(F)cc1 + hydrogen atom, [H]       112.8
C-H   OCC([CH]c1ccc(F)cc1)Cc1ccccc1 + hydrogen atom, [H]      88.5
C-H   OCC(Cc1[c]cc(F)cc1)Cc1ccccc1 + hydrogen atom, [H]       112.6
C-H   OCC(Cc1c[c]c(F)cc1)Cc1ccccc1 + hydrogen atom, [H]       114.4